## Computed enthalpies of isomers of C18H23FN2O2 (gas phase, 298.15 K, ±0.014 eV)

isomer	enthalpy above the lowest of these (eV)
Cc1cc([C@@](C)(O)[C@@H]2CC[C@H](C)C2)c2c(c1)cc(F)n2/C=N\O	0.000
Cc1cc([C@@](C)(O)[C@@H]2CC[C@H](C)C2)c2c(c1)cc(F)n2/C=N/O	0.039
Cc1cc([C@@](C)(O)[C@H]2CC[C@@H](C)C2)c2c(c1)cc(F)n2/C=N/O	0.057
Cc1cc([C@@](C)(O)[C@@H]2CC[C@@H](C)C2)c2c(c1)cc(F)n2/C=N/O	0.064